**Geometry and vibrations of OCc1ccc2ccc(S)cc2n1, C10H9NOS (computed, gas phase, Å, at the energy minimum)**

22
OCc1ccc2ccc(S)cc2n1 C10H9NOS
C -0.49 2.74 1.21
C 2.01 0.23 0.05
N -0.41 -1.08 -0.44
H 1.64 2.70 1.13
C 0.72 2.17 0.93
H 1.23 -3.71 -0.70
C 0.67 -3.02 -1.33
C -1.69 2.04 0.93
H -4.02 1.94 0.88
H 1.17 -3.00 -2.31
H 2.90 -1.55 -0.75
C 1.99 -1.02 -0.49
O -0.65 -3.47 -1.48
H 2.95 0.74 0.25
C -0.41 0.18 0.10
C -1.65 0.78 0.39
S -3.19 2.89 1.32
C 0.73 -1.64 -0.73
C 0.79 0.87 0.37
H -0.54 3.74 1.63
H -2.55 0.22 0.18
H -1.20 -2.75 -1.15

Vibrational wavenumbers, cm⁻¹: 68, 94, 121, 140, 174, 238, 255, 276, 349, 389, 404, 446, 453, 490, 557, 572, 629, 648, 658, 761, 784, 793, 797, 851, 890, 927, 962, 973, 992, 993, 1034, 1103, 1112, 1144, 1168, 1212, 1232, 1265, 1277, 1301, 1340, 1386, 1408, 1451, 1477, 1486, 1512, 1545, 1608, 1650, 1661, 2717, 3006, 3033, 3178, 3180, 3195, 3196, 3198, 3682
Zero-point energy: 4.553 eV
Entropy at 298.15 K (vibrations below 60 cm^-1 counted as 60): 437.3 J/(mol K)
Rotational constants (GHz): 1.488, 0.402, 0.317